Calculated electron affinities of radicals (isolated molecules, 298.15 K, ±0.5 kcal/mol):

radical            anion               electron affinity (kcal/mol)
O=C1[CH]C(S)CN1    O=C1[CH-]C(S)CN1    44.4
O=C1CC([S])CN1     O=C1CC([S-])CN1     59.5
O=C1CC(S)C[N]1     O=C1CC(S)C[N-]1     66.7
O=C1[CH]C(S)CN1Cl  O=C1[CH-]C(S)CN1Cl  55.2
O=C1CC([S])CN1Cl   O=C1CC([S-])CN1Cl   65.0
O=C1[CH]C(S)CN1S   O=C1[CH-]C(S)CN1S   51.8
O=C1CC([S])CN1S    O=C1CC([S-])CN1S    62.8
O=C1CC(S)CN1[S]    O=C1CC(S)CN1[S-]    52.3